# Bond lengths and angles, computed (gas phase, atoms numbered as in the SMILES, hydrogens last)

## CCC/C(O)=C/c1ccc([N+](=O)[O-])cc1

bond: length (Å)
C1-C2: 1.521
C2-C3: 1.531
C3-C4: 1.493
C4-O5: 1.360
C4=C6: 1.344
C6-C7: 1.466
C7:C8: 1.402
C8:C9: 1.385
C9:C10: 1.388
C10-N11: 1.465
N11=O12: 1.223
N11-O13: 1.223
C10:C14: 1.385
C14:C15: 1.388
C15:C7: 1.402

angle: value (degrees)
C1-C2-C3: 112.7
C2-C3-C4: 112.8
C3-C4-O5: 111.3
C3-C4-C6: 124.1
O5-C4-C6: 124.5
C4-C6-C7: 125.8
C6-C7-C8: 119.5
C6-C7-C15: 122.3
C8-C7-C15: 118.2
C7-C8-C9: 121.3
C8-C9-C10: 118.6
C9-C10-N11: 119.0
C9-C10-C14: 122.0
N11-C10-C14: 119.0

## CN(C)/C=C(\O)CN

bond: length (Å)
C1-N2: 1.459
N2-C3: 1.458
N2-C4: 1.429
C4=C5: 1.338
C5-O6: 1.357
C5-C7: 1.493
C7-N8: 1.461

angle: value (degrees)
C1-N2-C3: 110.5
C1-N2-C4: 111.1
C3-N2-C4: 111.3
N2-C4-C5: 118.6
C4-C5-O6: 120.9
C4-C5-C7: 125.6
O6-C5-C7: 113.5
C5-C7-N8: 114.7

## CN(C)/C=C(/O)C[N+](=O)[O-]

bond: length (Å)
C1-N2: 1.458
N2-C3: 1.460
N2-C4: 1.422
C4=C5: 1.336
C5-O6: 1.361
C5-C7: 1.494
C7-N8: 1.501
N8=O9: 1.230
N8-O10: 1.214

angle: value (degrees)
C1-N2-C3: 110.3
C1-N2-C4: 110.3
C3-N2-C4: 110.5
N2-C4-C5: 122.4
C4-C5-O6: 120.5
C4-C5-C7: 122.0
O6-C5-C7: 117.4
C5-C7-N8: 110.4
C7-N8-O9: 116.4
C7-N8-O10: 118.6
O9-N8-O10: 124.9

## CN(C)/C=C(/O)Cc1ccncc1

bond: length (Å)
C1-N2: 1.458
N2-C3: 1.456
N2-C4: 1.422
C4=C5: 1.336
C5-O6: 1.367
C5-C7: 1.496
C7-C8: 1.507
C8:C9: 1.392
C9:C10: 1.389
C10:N11: 1.336
N11:C12: 1.336
C12:C13: 1.389
C13:C8: 1.391

angle: value (degrees)
C1-N2-C3: 110.4
C1-N2-C4: 110.8
C3-N2-C4: 110.9
N2-C4-C5: 122.3
C4-C5-O6: 123.1
C4-C5-C7: 125.1
O6-C5-C7: 111.8
C5-C7-C8: 111.1
C7-C8-C9: 120.9
C7-C8-C13: 121.8
C9-C8-C13: 117.3
C8-C9-C10: 119.2
C9-C10-N11: 123.9
C10-N11-C12: 116.5

## CN(C)C/C(O)=C/C(F)F

bond: length (Å)
C1-N2: 1.458
N2-C3: 1.454
N2-C4: 1.457
C4-C5: 1.504
C5-O6: 1.354
C5=C7: 1.335
C7-C8: 1.479
C8-F9: 1.366
C8-F10: 1.367

angle: value (degrees)
C1-N2-C3: 110.6
C1-N2-C4: 110.6
C3-N2-C4: 111.3
N2-C4-C5: 109.2
C4-C5-O6: 113.5
C4-C5-C7: 124.2
O6-C5-C7: 122.3
C5-C7-C8: 122.7
C7-C8-F9: 110.6
C7-C8-F10: 110.3
F9-C8-F10: 105.7

## CN(C)C/C(O)=C\C(F)F

bond: length (Å)
C1-N2: 1.458
N2-C3: 1.454
N2-C4: 1.459
C4-C5: 1.510
C5-O6: 1.348
C5=C7: 1.338
C7-C8: 1.482
C8-F9: 1.372
C8-F10: 1.370

angle: value (degrees)
C1-N2-C3: 110.5
C1-N2-C4: 110.4
C3-N2-C4: 111.2
N2-C4-C5: 108.8
C4-C5-O6: 113.4
C4-C5-C7: 126.0
O6-C5-C7: 120.6
C5-C7-C8: 123.2
C7-C8-F9: 112.2
C7-C8-F10: 112.3
F9-C8-F10: 105.1